## Calculated acidities (gas phase, 298.15 K, machine-learned potential, ±1.9 kJ/mol)

### CC(=CCN)N(C)C

ion formed: atom | deprotonation enthalpy (kJ/mol)
CC(=CC[NH-])N(C)C: N | 1655.5

### CC(=O)C=NCN(C)C

[CH2-]C(=O)C=NCN(C)C: C | 1498.4

### CC(=O)c1cnns1

[CH2-]C(=O)c1cnns1: C | 1453.7

### CN=C(CCC#N)OC

CN=C(C[CH-]C#N)OC: C | 1539.3

### O=CCOCBr

O=C[CH-]OCBr: C | 1466.7